# Bond dissociation enthalpy by substituent, calculated (isolated molecules, 298.15 K, ±0.019 eV)

substituent: molecule; product; bond dissociation enthalpy (eV)
H: C=CCCCCO; [CH2]CCCC=C + [OH]; 4.080
4-aminophenyl: C=CCCC(CO)c1ccc(N)cc1; [CH2]C(CCC=C)c1ccc(N)cc1 + [OH]; 4.146
methyl: C=CCCC(C)CO; [CH2]C(C)CCC=C + [OH]; 4.087
methylsulfonyl: C=CCCC(CO)S(C)(=O)=O; [CH2]C(CCC=C)S(C)(=O)=O + [OH]; 4.127
ethyl: C=CCCC(CC)CO; [CH2]C(CC)CCC=C + [OH]; 4.054
vinyl: C=CCCC(C=C)CO; [CH2]C(C=C)CCC=C + [OH]; 4.155